## Calculated enthalpies of homolysis (isolated molecules, 298.15 K, ±2 kJ/mol)

### CSc1coc([N+](=O)[O-])n1

| bond | radicals formed | enthalpy of homolysis (kJ/mol) |
| --- | --- | --- |
| C-S | [CH3] + O=[N+]([O-])c1nc([S])co1 | 288.6 |
| C-S | C[S] + O=[N+]([O-])c1n[c]co1 | 390.5 |
| C-H | [CH2]Sc1coc([N+](=O)[O-])n1 + [H] | 401.2 |
| C-H | CSc1[c]oc([N+](=O)[O-])n1 + [H] | 514.7 |
| C-N | CSc1co[c]n1 + O=[N+][O-] | 283.2 |

### CSc1cocn1

| bond | radicals formed | enthalpy of homolysis (kJ/mol) |
| --- | --- | --- |
| C-S | [CH3] + [S]c1cocn1 | 279.3 |
| C-S | C[S] + [c]1cocn1 | 386.6 |
| C-H | [CH2]Sc1cocn1 + [H] | 399.2 |
| C-H | CSc1[c]ocn1 + [H] | 512.2 |
| C-H | CSc1co[c]n1 + [H] | 495.1 |

### CSc1nc(-c2ccccc2)co1

| bond | radicals formed | enthalpy of homolysis (kJ/mol) |
| --- | --- | --- |
| C-S | [CH3] + [S]c1nc(-c2ccccc2)co1 | 283.4 |
| C-S | C[S] + [c]1nc(-c2ccccc2)co1 | 394.2 |
| C-C | CSc1n[c]co1 + [c]1ccccc1 | 527.4 |
| C-H | [CH2]Sc1nc(-c2ccccc2)co1 + [H] | 401.8 |
| C-H | CSc1nc(-c2[c]cccc2)co1 + [H] | 469.9 |
| C-H | CSc1nc(-c2c[c]ccc2)co1 + [H] | 471.2 |
| C-H | CSc1nc(-c2cc[c]cc2)co1 + [H] | 472.7 |
| C-H | CSc1nc(-c2ccccc2)[c]o1 + [H] | 507.2 |

### CSc1nc(Br)co1

| bond | radicals formed | enthalpy of homolysis (kJ/mol) |
| --- | --- | --- |
| C-S | [CH3] + [S]c1nc(Br)co1 | 287.5 |
| C-S | C[S] + Brc1co[c]n1 | 397.1 |
| C-Br | CSc1n[c]co1 + [Br] | 357.1 |
| C-H | [CH2]Sc1nc(Br)co1 + [H] | 403.1 |
| C-H | CSc1nc(Br)[c]o1 + [H] | 516.1 |

### CSc1nc(C(=O)O)co1

| bond | radicals formed | enthalpy of homolysis (kJ/mol) |
| --- | --- | --- |
| C-S | [CH3] + O=C(O)c1coc([S])n1 | 293.7 |
| C-S | C[S] + O=C(O)c1co[c]n1 | 398.8 |
| C-C | CSc1n[c]co1 + O=[C]O | 466.9 |
| C-O | CSc1nc([C]=O)co1 + [OH] | 458.4 |
| C-H | [CH2]Sc1nc(C(=O)O)co1 + [H] | 404.4 |
| O-H | CSc1nc(C([O])=O)co1 + [H] | 463.5 |
| C-H | CSc1nc(C(=O)O)[c]o1 + [H] | 515.1 |

### CSc1nc(C2CC2)co1

| bond | radicals formed | enthalpy of homolysis (kJ/mol) |
| --- | --- | --- |
| C-S | [CH3] + [S]c1nc(C2CC2)co1 | 280.2 |
| C-S | C[S] + [c]1nc(C2CC2)co1 | 392.1 |
| C-C | CSc1n[c]co1 + [CH]1CC1 | 507.4 |
| C-H | [CH2]Sc1nc(C2CC2)co1 + [H] | 401.0 |
| C-H | CSc1nc([C]2CC2)co1 + [H] | 420.4 |
| C-H | CSc1nc(C2[CH]C2)co1 + [H] | 461.9 |
| C-H | CSc1nc(C2CC2)[c]o1 + [H] | 510.0 |

### CSc1nc(Cc2ccccc2)co1

| bond | radicals formed | enthalpy of homolysis (kJ/mol) |
| --- | --- | --- |
| C-S | [CH3] + [S]c1nc(Cc2ccccc2)co1 | 283.8 |
| C-S | C[S] + [c]1nc(Cc2ccccc2)co1 | 388.8 |
| C-C | CSc1n[c]co1 + [CH2]c1ccccc1 | 412.1 |
| C-C | [CH2]c1coc(SC)n1 + [c]1ccccc1 | 380.3 |
| C-H | [CH2]Sc1nc(Cc2ccccc2)co1 + [H] | 401.7 |
| C-H | CSc1nc([CH]c2ccccc2)co1 + [H] | 337.3 |
| C-H | CSc1nc(Cc2[c]cccc2)co1 + [H] | 470.7 |
| C-H | CSc1nc(Cc2c[c]ccc2)co1 + [H] | 468.0 |
| C-H | CSc1nc(Cc2cc[c]cc2)co1 + [H] | 472.1 |
| C-H | CSc1nc(Cc2ccccc2)[c]o1 + [H] | 509.4 |

### CSc1nc(F)co1

| bond | radicals formed | enthalpy of homolysis (kJ/mol) |
| --- | --- | --- |
| C-S | [CH3] + Fc1coc([S])n1 | 283.4 |
| C-S | C[S] + Fc1co[c]n1 | 396.7 |
| C-F | CSc1n[c]co1 + [F] | 540.6 |
| C-H | [CH2]Sc1nc(F)co1 + [H] | 402.8 |
| C-H | CSc1nc(F)[c]o1 + [H] | 518.4 |